**Calculated proton affinities (gas phase, 298.15 K, machine-learned potential, ±0.02 eV)**

**C=CCC1CCC(C(F)(F)F)C1=O**

ion formed,atom,proton affinity (eV)
C=CCC1CCC(C(F)(F)F)C1=[OH+],O,8.580

**C=CCC1CCC(CC=C)C1=O**

ion formed,atom,proton affinity (eV)
C=CCC1CCC(CC=C)C1=[OH+],O,9.005

**C=CCC1CCC(S(C)(=O)=O)C1=O**

ion formed,atom,proton affinity (eV)
C=CCC1CCC(S(C)(=O)=O)C1=[OH+],O,8.737
C=CCC1CCC(S(C)(=O)=[OH+])C1=O,O,8.731

**C=CCC1CCC(S)C1=O**

ion formed,atom,proton affinity (eV)
C=CCC1CCC(S)C1=[OH+],O,8.815
C=CCC1CCC([SH2+])C1=O,S,8.396

**C=CCC1CCC([SiH3])C1=O**

ion formed,atom,proton affinity (eV)
C=CCC1CCC([SiH3])C1=[OH+],O,9.068

**C=CCC1CCC(c2ccncc2)C1=O**

ion formed,atom,proton affinity (eV)
C=CCC1CCC(c2cc[nH+]cc2)C1=O,N,9.963
C=CCC1CCC(c2ccncc2)C1=[OH+],O,8.791

**CC#CC1CCC(C#CC)C1=O**

ion formed,atom,proton affinity (eV)
CC#CC1CCC(C#CC)C1=[OH+],O,8.821

**CC#CC1CCC(C(N)=O)C1=O**

ion formed,atom,proton affinity (eV)
CC#CC1CCC(C(N)=[OH+])C1=O,O,9.322